Calculated conformers (gas phase, atoms numbered as in the SMILES, hydrogens last, ±0.1 kcal/mol)

CC#C[C@H]1CC[C@@H](c2ccc(F)cc2)C1

| conformer | shape | relative energy (kcal/mol) |
| --- | --- | --- |
| 1 | C6-C7-C8-C9 65° | 0.00 |
| 2 | C6-C7-C8-C9 -110° | 0.02 |
| 3 | C6-C7-C8-C9 -117° | 0.53 |
| 4 | C6-C7-C8-C9 -126° | 0.53 |
| 5 | C6-C7-C8-C9 -67° | 1.16 |

CC#C[C@H]1CC[C@H](c2ccc([N+](=O)[O-])cc2)C1

| conformer | shape | relative energy (kcal/mol) |
| --- | --- | --- |
| 1 | C6-C7-C8-C9 129°; C10-C11-N12-O13 180° | 0.00 |
| 2 | C6-C7-C8-C9 -59°; C10-C11-N12-O13 179° | 0.04 |
| 3 | C6-C7-C8-C9 -67°; C10-C11-N12-O13 0° | 0.22 |
| 4 | C6-C7-C8-C9 -135°; C10-C11-N12-O13 0° | 0.84 |
| 5 | C6-C7-C8-C9 177°; C10-C11-N12-O13 0° | 0.96 |

CC(=O)[C@H]1CC[C@H](C(C)(C)C)C1

| conformer | shape | relative energy (kcal/mol) |
| --- | --- | --- |
| 1 | C1-C2-C4-C5 73°; C6-C7-C8-C9 63° | 0.00 |
| 2 | C1-C2-C4-C5 157°; C6-C7-C8-C9 60° | 0.11 |
| 3 | C1-C2-C4-C5 159°; C6-C7-C8-C9 -178° | 0.16 |
| 4 | C1-C2-C4-C5 64°; C6-C7-C8-C9 65° | 0.45 |
| 5 | C1-C2-C4-C5 -56°; C6-C7-C8-C9 -56° | 1.17 |

CC(=O)[C@H]1CC[C@@H](C(C)(C)C)C1

| conformer | shape | relative energy (kcal/mol) |
| --- | --- | --- |
| 1 | C1-C2-C4-C5 87°; C6-C7-C8-C9 176° | 0.00 |
| 2 | C1-C2-C4-C5 169°; C6-C7-C8-C9 57° | 0.29 |
| 3 | C1-C2-C4-C5 -67°; C6-C7-C8-C9 -179° | 1.59 |
| 4 | C1-C2-C4-C5 -49°; C6-C7-C8-C9 -63° | 1.72 |